One bond to hydrogen stretched or pressed, calculated positions (Å) and forces (eV/Å, ±0.009). Atoms in the order of the SMILES, hydrogens last

| molecule | bond | relaxed length (Å) | length (Å) | force on H, away from its neighbour (eV/Å) | energy above the relaxed shape (eV) |
| --- | --- | --- | --- | --- | --- |
| COC(=O)[C@H](CO)CNC(C)=O | C8–H20 | 1.086 | 1.000 | 3.786 | 0.151 |
| C/N=C(\CF)CCOC | C9–H21 | 1.093 | 1.005 | 3.644 | 0.147 |
| C=CCCNC(=O)CC(C)C | C10–H23 | 1.090 | 1.309 | -3.931 | 0.523 |
| C=CCCC(O)(O)CN | O6–H17 | 0.960 | 1.152 | -5.212 | 0.621 |
| CSNC(=S)NCN | C1–H10 | 1.086 | 1.195 | -2.676 | 0.161 |
| COC[C@H]1C=C(B(O)O)C1 | C3–H15 | 1.098 | 0.967 | 6.029 | 0.347 |
| C=C/C=C(\C(=O)B(O)O)N(C)C | C1–H14 | 1.079 | 1.188 | -2.823 | 0.169 |

## COC(=O)[C@H](CO)CNC(C)=O

atom x y z Fx Fy Fz
C1 2.943 -2.440 0.307 -0.006 0.024 -0.001
O2 1.594 -2.265 -0.145 0.013 -0.011 -0.002
C3 0.896 -1.336 0.517 0.023 -0.005 0.004
O4 1.356 -0.693 1.432 -0.008 -0.003 -0.005
C5 -0.500 -1.189 -0.034 0.057 -0.007 0.017
C6 -0.453 -0.732 -1.502 0.038 -0.014 -0.005
O7 -1.740 -0.596 -2.042 -0.033 0.023 0.018
C8 -1.322 -0.251 0.843 3.340 -0.163 1.257
N9 -0.805 1.101 0.887 0.060 0.079 0.007
C10 -1.233 2.069 0.049 0.035 -0.033 0.049
C11 -0.581 3.417 0.209 0.008 0.008 0.014
O12 -2.106 1.882 -0.793 -0.019 -0.027 -0.010
H13 2.954 -2.740 1.351 0.000 -0.003 -0.003
H14 3.500 -1.513 0.196 -0.009 -0.016 0.002
H15 3.361 -3.217 -0.322 0.001 -0.001 0.001
H16 -0.971 -2.175 -0.022 -0.002 -0.003 0.004
H17 0.075 -1.483 -2.086 -0.004 0.015 0.007
H18 0.109 0.206 -1.574 -0.001 -0.003 -0.001
H19 -2.086 0.257 -1.734 0.002 -0.016 -0.004
H20 -2.257 -0.209 0.491 -3.538 0.148 -1.339
H21 -1.352 -0.634 1.861 0.048 0.001 0.007
H22 0.006 1.264 1.457 0.000 0.004 -0.010
H23 0.149 3.443 1.015 0.000 0.001 -0.004
H24 -1.358 4.152 0.402 -0.002 0.005 0.000
H25 -0.097 3.683 -0.728 -0.003 -0.003 -0.006

## C/N=C(\CF)CCOC

atom x y z Fx Fy Fz
C1 2.861 -0.908 0.613 0.015 -0.022 -0.027
N2 1.809 -0.932 -0.391 0.034 0.007 0.004
C3 0.590 -0.931 -0.029 -0.037 -0.007 -0.005
C4 0.118 -0.934 1.411 -0.007 0.000 0.021
F5 0.682 -2.008 2.093 0.005 0.005 -0.002
C6 -0.468 -0.897 -1.100 -0.025 0.013 0.022
C7 -1.012 0.505 -1.289 -0.024 0.001 0.007
O8 -1.553 0.945 -0.059 0.072 -0.100 0.038
C9 -2.058 2.258 -0.154 2.486 -0.090 2.339
H10 3.698 -0.343 0.211 -0.007 -0.003 0.004
H11 2.562 -0.478 1.570 -0.004 0.008 0.018
H12 3.201 -1.927 0.794 -0.003 0.013 -0.002
H13 -0.961 -1.033 1.468 0.007 0.005 -0.005
H14 0.414 -0.017 1.921 -0.006 -0.010 -0.009
H15 -0.019 -1.228 -2.034 0.012 -0.008 -0.017
H16 -1.290 -1.567 -0.843 0.013 0.004 -0.003
H17 -0.204 1.177 -1.603 0.003 0.000 0.002
H18 -1.787 0.516 -2.064 0.008 -0.005 -0.012
H19 -2.457 2.525 0.820 0.060 0.011 0.040
H20 -1.269 2.963 -0.429 0.058 0.011 0.070
H21 -2.791 2.312 -0.840 -2.662 0.166 -2.483

## C=CCCNC(=O)CC(C)C

atom x y z Fx Fy Fz
C1 -2.147 1.853 -1.246 0.001 -0.021 -0.020
C2 -1.490 2.781 -0.552 0.027 0.018 0.013
C3 0.000 2.858 -0.437 -0.005 0.011 0.002
C4 0.478 2.457 0.961 -0.026 0.001 -0.032
N5 0.179 1.073 1.257 0.001 -0.051 0.027
C6 1.074 0.084 0.986 0.034 0.048 -0.040
O7 2.217 0.313 0.625 -0.037 -0.010 0.039
C8 0.565 -1.329 1.172 -0.004 -0.013 -0.002
C9 0.823 -2.181 -0.070 0.097 0.235 -0.037
C10 0.082 -1.619 -1.276 1.012 3.059 -0.630
C11 0.423 -3.628 0.187 -0.058 0.004 -0.023
H12 -1.616 1.100 -1.815 0.000 0.004 0.005
H13 -3.227 1.829 -1.275 -0.012 0.005 -0.001
H14 -2.056 3.520 0.007 -0.004 0.001 0.004
H15 0.472 2.200 -1.169 -0.002 0.007 0.004
H16 0.338 3.878 -0.639 -0.003 -0.019 0.006
H17 0.010 3.087 1.717 -0.002 0.007 0.010
H18 1.556 2.569 1.034 0.025 0.002 0.002
H19 -0.784 0.809 1.367 0.016 0.012 -0.006
H20 1.095 -1.754 2.026 0.001 -0.003 0.006
H21 -0.503 -1.333 1.410 -0.001 0.001 0.007
H22 1.894 -2.136 -0.271 -0.002 -0.007 0.002
H23 0.467 -0.397 -1.542 -1.172 -3.673 0.769
H24 -0.995 -1.606 -1.093 0.035 0.189 -0.029
H25 0.262 -2.228 -2.162 0.077 0.187 -0.048
H26 0.626 -4.247 -0.685 0.006 -0.021 -0.018
H27 -0.645 -3.700 0.406 0.003 -0.003 0.003
H28 0.969 -4.046 1.034 -0.002 0.030 -0.012

## C=CCCC(O)(O)CN

atom x y z Fx Fy Fz
C1 -2.297 -2.032 -2.317 -0.002 0.010 -0.005
C2 -1.616 -0.897 -2.168 0.019 -0.015 0.012
C3 -0.359 -0.765 -1.367 -0.014 -0.014 -0.017
C4 -0.543 0.175 -0.178 -0.001 0.006 -0.007
C5 0.733 0.399 0.614 0.120 -0.180 -0.249
O6 1.233 -0.821 1.149 2.281 -2.505 -3.590
O7 1.684 0.976 -0.234 -0.032 0.066 -0.033
C8 0.511 1.292 1.827 0.020 -0.051 0.071
N9 1.817 1.612 2.394 -0.007 0.013 0.007
H10 -3.205 -2.074 -2.902 -0.008 0.007 -0.001
H11 -1.958 -2.951 -1.858 0.005 -0.011 0.003
H12 -1.986 0.008 -2.639 -0.005 0.014 -0.004
H13 0.442 -0.376 -2.000 0.005 0.005 0.004
H14 -0.058 -1.755 -1.017 -0.012 0.009 0.003
H15 -1.299 -0.231 0.496 0.004 0.001 -0.003
H16 -0.895 1.146 -0.532 -0.014 0.014 -0.008
H17 1.750 -1.373 0.280 -2.382 2.629 3.823
H18 2.322 1.393 0.363 0.018 0.000 0.016
H19 0.039 2.214 1.492 -0.004 -0.007 -0.008
H20 -0.166 0.782 2.518 0.011 0.012 -0.001
H21 2.184 0.807 2.883 0.006 -0.002 -0.007
H22 1.753 2.374 3.053 -0.004 0.001 -0.003

## CSNC(=S)NCN

atom x y z Fx Fy Fz
C1 -1.425 1.893 1.848 0.867 0.051 2.285
S2 -1.921 0.203 1.462 0.041 0.039 0.048
N3 -0.454 -0.611 1.530 -0.007 -0.011 -0.020
C4 0.484 -0.669 0.523 -0.013 -0.010 0.006
S5 1.973 -1.344 0.832 0.008 -0.002 0.009
N6 0.104 -0.167 -0.657 -0.021 0.022 -0.024
C7 0.948 -0.221 -1.851 0.054 0.015 0.011
N8 1.110 -1.511 -2.463 -0.005 0.006 0.012
H9 -2.329 2.497 1.783 0.027 0.004 0.083
H10 -0.982 1.957 2.956 -0.976 -0.096 -2.490
H11 -0.696 2.252 1.125 0.054 0.002 0.085
H12 -0.127 -0.973 2.412 -0.005 0.006 0.012
H13 -0.859 0.128 -0.739 0.016 -0.007 0.005
H14 0.505 0.468 -2.567 -0.006 -0.002 0.000
H15 1.931 0.148 -1.566 -0.033 -0.013 -0.014
H16 1.562 -2.137 -1.808 -0.004 0.003 -0.012
H17 0.218 -1.909 -2.721 0.001 -0.006 0.002

## COC[C@H]1C=C(B(O)O)C1

atom x y z Fx Fy Fz
C1 -1.234 2.945 -0.592 -0.001 -0.052 0.016
O2 -0.704 1.661 -0.365 0.179 0.126 0.002
C3 -1.622 0.653 -0.721 4.748 -0.724 -3.003
C4 -1.028 -0.700 -0.419 0.100 -0.050 -0.104
C5 0.388 -0.969 -0.879 -0.027 -0.013 0.010
C6 0.876 -1.196 0.357 0.030 -0.010 0.010
B7 2.277 -1.588 0.900 -0.011 0.011 -0.031
O8 2.400 -1.951 2.205 0.004 0.000 0.011
O9 3.403 -1.589 0.120 -0.008 0.000 -0.006
C10 -0.469 -0.932 1.021 -0.015 -0.007 0.024
H11 -2.136 3.112 0.006 -0.009 0.023 0.000
H12 -0.475 3.666 -0.302 -0.008 0.004 0.001
H13 -1.485 3.089 -1.648 0.002 0.005 -0.004
H14 -1.866 0.732 -1.790 0.103 -0.039 -0.079
H15 -2.445 0.766 -0.226 -5.108 0.719 3.121
H16 -1.742 -1.467 -0.729 0.008 0.003 0.009
H17 0.833 -0.981 -1.868 -0.001 0.003 0.008
H18 3.309 -2.166 2.427 -0.002 -0.001 0.005
H19 3.231 -1.288 -0.773 0.004 -0.008 0.012
H20 -0.904 -1.773 1.561 0.009 0.010 -0.006
H21 -0.493 -0.041 1.647 0.002 0.000 0.005

## C=C/C=C(\C(=O)B(O)O)N(C)C

atom x y z Fx Fy Fz
C1 2.027 3.163 -0.627 2.000 1.421 0.946
C2 1.675 2.007 -0.048 0.074 0.024 0.068
C3 0.577 1.207 -0.558 0.021 0.035 -0.022
C4 0.137 0.031 -0.056 -0.018 -0.011 0.006
C5 0.718 -0.588 1.175 0.014 0.015 0.003
O6 1.920 -0.549 1.415 -0.003 -0.005 -0.003
B7 -0.244 -1.258 2.300 0.002 -0.008 0.010
O8 0.371 -1.697 3.418 0.006 -0.003 0.005
O9 -1.580 -1.361 2.157 -0.011 0.009 -0.027
N10 -1.029 -0.636 -0.516 0.003 -0.003 -0.014
C11 -0.751 -2.010 -0.944 -0.004 -0.017 0.005
C12 -1.812 0.065 -1.519 -0.012 0.019 0.036
H13 1.506 3.536 -1.500 0.061 0.070 0.009
H14 2.928 3.813 -0.207 -2.142 -1.540 -1.005
H15 2.221 1.641 0.808 0.000 -0.001 0.000
H16 0.047 1.640 -1.398 -0.008 0.000 -0.007
H17 1.317 -1.534 3.341 -0.005 0.001 -0.001
H18 -1.818 -1.036 1.274 0.006 -0.007 0.018
H19 -0.186 -2.028 -1.881 0.007 0.001 -0.006
H20 -1.691 -2.540 -1.083 0.007 0.010 0.004
H21 -0.173 -2.532 -0.185 -0.005 0.000 0.002
H22 -1.266 0.194 -2.461 0.006 -0.003 -0.015
H23 -2.104 1.043 -1.143 0.002 -0.007 -0.006
H24 -2.709 -0.516 -1.720 -0.001 -0.002 -0.005